Calculated bond dissociation enthalpy by substituent (gas phase, 298.15 K, ±0.5 kcal/mol)

{"substituent": "nitro", "molecule": "C#CCC(C)C[N+](=O)[O-]", "product": "C#CC[CH]C[N+](=O)[O-] + [CH3]", "bond_dissociation_enthalpy_kcal_per_mol": 89.9}
{"substituent": "hydroxy", "molecule": "C#CCC(C)CO", "product": "C#CC[CH]CO + [CH3]", "bond_dissociation_enthalpy_kcal_per_mol": 90.5}
{"substituent": "isopropyl", "molecule": "C#CCC(C)CC(C)C", "product": "C#CC[CH]CC(C)C + [CH3]", "bond_dissociation_enthalpy_kcal_per_mol": 89.4}
{"substituent": "acetyl", "molecule": "C#CCC(C)CC(C)=O", "product": "C#CC[CH]CC(C)=O + [CH3]", "bond_dissociation_enthalpy_kcal_per_mol": 90.2}
{"substituent": "carbamoyl", "molecule": "C#CCC(C)CC(N)=O", "product": "C#CC[CH]CC(N)=O + [CH3]", "bond_dissociation_enthalpy_kcal_per_mol": 90.5}

{"substituent": "4-pyridyl", "molecule": "FCC[SiH2]c1ccncc1", "product": "FC[CH][SiH2]c1ccncc1 + [H]", "bond_dissociation_enthalpy_kcal_per_mol": 97.7}
{"substituent": "oxiranyl", "molecule": "FCC[SiH2]C1CO1", "product": "FC[CH][SiH2]C1CO1 + [H]", "bond_dissociation_enthalpy_kcal_per_mol": 98.5}
{"substituent": "H", "molecule": "FCC[SiH3]", "product": "FC[CH][SiH3] + [H]", "bond_dissociation_enthalpy_kcal_per_mol": 98.0}
{"substituent": "2-oxopropyl", "molecule": "CC(=O)C[SiH2]CCF", "product": "CC(=O)C[SiH2][CH]CF + [H]", "bond_dissociation_enthalpy_kcal_per_mol": 97.6}
{"substituent": "vinyl", "molecule": "C=C[SiH2]CCF", "product": "C=C[SiH2][CH]CF + [H]", "bond_dissociation_enthalpy_kcal_per_mol": 99.0}